## Computed conformers (isolated molecules, atoms numbered as in the SMILES, hydrogens last, ±0.1 kcal/mol)

### C[Si](C)(C)C=C=Cc1ccc(Cl)cc1

conformer,shape,relative energy (kcal/mol)
1,C1-Si2-C5-C6 -118°; C6-C7-C8-C9 1°,0.00
2,C1-Si2-C5-C6 -3°; C6-C7-C8-C9 0°,0.01
3,C1-Si2-C5-C6 -70°; C6-C7-C8-C9 5°,0.63
4,C1-Si2-C5-C6 175°; C6-C7-C8-C9 -4°,0.66

### C[Si](C)(C)C=C=Cc1ccc(F)cc1

conformer,shape,relative energy (kcal/mol)
1,C1-Si2-C5-C6 -118°; C6-C7-C8-C9 1°,0.00
2,C1-Si2-C5-C6 3°; C6-C7-C8-C9 -2°,0.00
3,C1-Si2-C5-C6 -64°; C6-C7-C8-C9 -176°,0.64
4,C1-Si2-C5-C6 -175°; C6-C7-C8-C9 4°,0.65